**Enthalpies of isomers of C12H21N3O7S, calculated (gas phase, 298.15 K, from a machine-learned potential, ±4 kJ/mol)**

isomer: relative enthalpy (kJ/mol)
CC(=O)N[C@@H]1C[C@H](S(=O)(=O)N[C@@H]2NCC[C@@H]2C(=O)O)OC[C@H]1O: 0
COC(=O)N[C@@]1(N(C)[C@H](C(N)=O)S(=O)(=O)CO)CC[C@@H](C=O)C1: 56